Conformers (calculated, isolated molecules, atoms numbered as in the SMILES, hydrogens last, machine-learned potential, ±0.1 kcal/mol)

C#CC[C@H](C=C)C[C@@H](C=C)c1cccs1:

{"conformer": "1", "shape": "C2-C3-C4-C5 68°; C3-C4-C5-C6 121°; C3-C4-C7-C8 -55°; C4-C7-C8-C9 -179°; C7-C8-C9-C10 -113°", "energy_above_the_lowest_kcal_per_mol": 0.00}
{"conformer": "2", "shape": "C2-C3-C4-C5 69°; C3-C4-C5-C6 121°; C3-C4-C7-C8 -55°; C4-C7-C8-C9 -179°; C7-C8-C9-C10 -114°", "energy_above_the_lowest_kcal_per_mol": 0.50}
{"conformer": "3", "shape": "C2-C3-C4-C5 -174°; C3-C4-C5-C6 121°; C3-C4-C7-C8 -169°; C4-C7-C8-C9 72°; C7-C8-C9-C10 10°", "energy_above_the_lowest_kcal_per_mol": 0.64}
{"conformer": "4", "shape": "C2-C3-C4-C5 63°; C3-C4-C5-C6 122°; C3-C4-C7-C8 -169°; C4-C7-C8-C9 71°; C7-C8-C9-C10 11°", "energy_above_the_lowest_kcal_per_mol": 1.32}
{"conformer": "5", "shape": "C2-C3-C4-C5 73°; C3-C4-C5-C6 -124°; C3-C4-C7-C8 -56°; C4-C7-C8-C9 -180°; C7-C8-C9-C10 -114°", "energy_above_the_lowest_kcal_per_mol": 1.32}

C#CC[C@H](C=C)C[C@H](N)C=C:

{"conformer": "1", "shape": "C2-C3-C4-C5 67°; C3-C4-C5-C6 121°; C3-C4-C7-C8 -52°; C4-C7-C8-N9 -53°; C7-C8-N9-H22 -59°", "energy_above_the_lowest_kcal_per_mol": 0.00}
{"conformer": "2", "shape": "C2-C3-C4-C5 -169°; C3-C4-C5-C6 -112°; C3-C4-C7-C8 -167°; C4-C7-C8-N9 -172°; C7-C8-N9-H22 -174°", "energy_above_the_lowest_kcal_per_mol": 1.04}
{"conformer": "3", "shape": "C2-C3-C4-C5 68°; C3-C4-C5-C6 119°; C3-C4-C7-C8 -52°; C4-C7-C8-N9 -53°; C7-C8-N9-H22 176°", "energy_above_the_lowest_kcal_per_mol": 1.12}
{"conformer": "4", "shape": "C2-C3-C4-C5 176°; C3-C4-C5-C6 123°; C3-C4-C7-C8 74°; C4-C7-C8-N9 -59°; C7-C8-N9-H22 -170°", "energy_above_the_lowest_kcal_per_mol": 1.34}
{"conformer": "5", "shape": "C2-C3-C4-C5 -174°; C3-C4-C5-C6 119°; C3-C4-C7-C8 -170°; C4-C7-C8-N9 -166°; C7-C8-N9-H22 -61°", "energy_above_the_lowest_kcal_per_mol": 1.47}

C#CC[C@H](C=C)C[C@@H](N)C=C:

{"conformer": "1", "shape": "C2-C3-C4-C5 -175°; C3-C4-C5-C6 121°; C3-C4-C7-C8 -171°; C4-C7-C8-N9 62°; C7-C8-N9-H22 -178°", "energy_above_the_lowest_kcal_per_mol": 0.00}
{"conformer": "2", "shape": "C2-C3-C4-C5 -63°; C3-C4-C5-C6 115°; C3-C4-C7-C8 -180°; C4-C7-C8-N9 61°; C7-C8-N9-H22 177°", "energy_above_the_lowest_kcal_per_mol": 0.76}
{"conformer": "3", "shape": "C2-C3-C4-C5 -176°; C3-C4-C5-C6 115°; C3-C4-C7-C8 178°; C4-C7-C8-N9 60°; C7-C8-N9-H22 177°", "energy_above_the_lowest_kcal_per_mol": 0.79}
{"conformer": "4", "shape": "C2-C3-C4-C5 -172°; C3-C4-C5-C6 -11°; C3-C4-C7-C8 -177°; C4-C7-C8-N9 53°; C7-C8-N9-H22 174°", "energy_above_the_lowest_kcal_per_mol": 0.91}
{"conformer": "5", "shape": "C2-C3-C4-C5 63°; C3-C4-C5-C6 111°; C3-C4-C7-C8 -169°; C4-C7-C8-N9 -73°; C7-C8-N9-H22 -174°", "energy_above_the_lowest_kcal_per_mol": 1.44}

C#CC[C@H](C=C)C[C@@H](O)C=C:

{"conformer": "1", "shape": "C2-C3-C4-C5 63°; C3-C4-C5-C6 122°; C3-C4-C7-C8 -171°; C4-C7-C8-O9 62°; C7-C8-O9-H22 -179°", "energy_above_the_lowest_kcal_per_mol": 0.00}
{"conformer": "2", "shape": "C2-C3-C4-C5 63°; C3-C4-C5-C6 125°; C3-C4-C7-C8 -168°; C4-C7-C8-O9 61°; C7-C8-O9-H22 67°", "energy_above_the_lowest_kcal_per_mol": 0.69}
{"conformer": "3", "shape": "C2-C3-C4-C5 -177°; C3-C4-C5-C6 114°; C3-C4-C7-C8 174°; C4-C7-C8-O9 54°; C7-C8-O9-H22 -78°", "energy_above_the_lowest_kcal_per_mol": 1.30}
{"conformer": "4", "shape": "C2-C3-C4-C5 -172°; C3-C4-C5-C6 -11°; C3-C4-C7-C8 -173°; C4-C7-C8-O9 54°; C7-C8-O9-H22 62°", "energy_above_the_lowest_kcal_per_mol": 1.77}
{"conformer": "5", "shape": "C2-C3-C4-C5 -63°; C3-C4-C5-C6 123°; C3-C4-C7-C8 -171°; C4-C7-C8-O9 58°; C7-C8-O9-H22 75°", "energy_above_the_lowest_kcal_per_mol": 2.05}